Isomers of C12H20F2N2O2, computed (gas phase, 298.15 K, machine-learned potential, ±0.3 kcal/mol):

isomer: ΔH relative to the lowest isomer listed (kcal/mol)
- CC(=O)N[C@@]1(N)CCC[C@]2(C(F)F)CCOC[C@@H]21: 5.9
- CC(=O)N[C@@]1(N)CCC[C@]2(C(F)F)CCOC[C@H]21: 3.4
- CC(=O)N[C@@]1(N)CCC[C@@]2(C(F)F)CCOC[C@@H]21: 2.0
- CC(=O)N[C@@]1(N)CCC[C@@]2(C(F)F)CCOC[C@H]21: 0.0